**Electron affinities of radicals (calculated, isolated molecules, 298.15 K, machine-learned potential, ±0.02 eV)**

| radical | anion | electron affinity (eV) |
| --- | --- | --- |
| CC([NH])P(C)C | CC([NH-])P(C)C | 1.156 |
| C#CC1CCC[CH]C1=O | C#CC1CCC[CH-]C1=O | 1.774 |
| C#C[C]1CCCCC1=O | C#C[C-]1CCCCC1=O | 1.932 |
| [O]CC#CCC1CC1 | [O-]CC#CCC1CC1 | 2.092 |
| [O]c1cc(C2CC2)on1 | [O-]c1cc(C2CC2)on1 | 2.557 |
| [S]c1ncc(Br)s1 | [S-]c1ncc(Br)s1 | 2.965 |
| [C]#CC1CCCCC1=O | [C-]#CC1CCCCC1=O | 3.295 |